Computed geometry of C#CC[C@H]1COC(=O)[C@@H]1c1ccc(Cl)cc1, C13H11ClO2 (gas phase, Å, at the energy minimum)

27
C#CC[C@H]1COC(=O)[C@@H]1c1ccc(Cl)cc1
C 1.646 -1.195 0.855
C 0.572 0.078 3.086
O 0.949 0.089 -2.954
H -2.188 -0.425 0.194
H 0.120 1.436 -0.632
C -2.677 2.522 -0.947
C -2.442 1.340 -0.897
C -0.477 -0.034 -2.822
H 2.609 -2.504 2.266
C 0.805 -0.096 0.680
C -0.713 -0.394 -1.362
C 1.514 0.320 -1.741
H 0.166 0.569 3.958
H -0.371 1.392 1.682
H -2.902 3.559 -0.989
C 0.277 0.533 1.805
C 1.409 -1.018 3.233
H -0.527 -1.461 -1.223
H -2.852 -0.648 -1.412
C -2.114 -0.083 -0.840
C 1.951 -1.660 2.127
H -0.939 0.921 -3.076
H -0.806 -0.798 -3.521
C 0.419 0.383 -0.686
H 2.087 -1.682 -0.004
Cl 1.792 -1.591 4.821
O 2.693 0.448 -1.600

Rotational constants (GHz): 0.845, 0.267, 0.222